Computed proton affinities (isolated molecules, 298.15 K, from a machine-learned potential, ±0.4 kcal/mol)

Brc1ncco1:

ion formed: atom; proton affinity (kcal/mol)
- Brc1[nH+]cco1: N; 207.8

C#Cc1coc(Br)n1:

- C#Cc1coc(Br)[nH+]1: N; 207.5